Calculated conformers (isolated molecules, atoms numbered as in the SMILES, hydrogens last, ±0.4 kJ/mol)

CSc1c[nH]c2cc(C(C)C)ccc12:

conformer	shape	energy above the lowest (kJ/mol)
1	C1-S2-C3-C4 -105°; C7-C8-C9-C10 121°	0.00
2	C1-S2-C3-C4 1°; C7-C8-C9-C10 120°	6.71

CSc1c[nH]c2cc(C3CC3)ccc12:

conformer	shape	energy above the lowest (kJ/mol)
1	C1-S2-C3-C4 107°; C7-C8-C9-C10 143°	0.00
2	C1-S2-C3-C4 107°; C7-C8-C9-C10 -35°	1.01
3	C1-S2-C3-C4 -106°; C7-C8-C9-C10 41°	2.87
4	C1-S2-C3-C4 108°; C7-C8-C9-C10 -122°	3.15
5	C1-S2-C3-C4 1°; C7-C8-C9-C10 48°	9.77

CSc1c[nH]c2cc(C=O)ccc12:

conformer	shape	energy above the lowest (kJ/mol)
1	C1-S2-C3-C4 -105°; C7-C8-C9-O10 0°	0.00
2	C1-S2-C3-C4 -39°; C7-C8-C9-O10 0°	8.49

CSc1c[nH]c2cc(O)ccc12:

conformer	shape	energy above the lowest (kJ/mol)
1	C1-S2-C3-C4 -105°; C7-C8-O9-H19 -179°	0.00
2	C1-S2-C3-C4 -107°; C7-C8-O9-H19 1°	1.55